## Conformers (computed, gas phase, atoms numbered as in the SMILES, hydrogens last, ±0.4 kJ/mol)

### CN[C@@]1(CNC(=O)C2CCCCCC2)CNC[C@H]2OCC[C@@]21CN

conformer	shape	ΔE (kJ/mol)
1	C1-N2-C3-C4 -84°; N2-C3-C4-N5 68°; C3-C4-N5-C6 101°; C4-N5-C6-O7 -4°; N5-C6-C8-C9 -99°; N2 on C3 equatorial; C4 on C3 axial; O19 on C18 equatorial; C21 on C22 equatorial; C23 on C22 axial; hydrogen bond N16-H···O7 2.17 Å; hydrogen bond N24-H···O19 2.22 Å	0.00
2	C1-N2-C3-C4 62°; N2-C3-C4-N5 15°; C3-C4-N5-C6 75°; C4-N5-C6-O7 -5°; N5-C6-C8-C9 31°; N2 on C3 equatorial; C4 on C3 axial; O19 on C18 equatorial; C21 on C22 equatorial; C23 on C22 axial	3.33
3	C1-N2-C3-C4 -57°; N2-C3-C4-N5 -45°; C3-C4-N5-C6 -146°; C4-N5-C6-O7 -5°; N5-C6-C8-C9 -131°; hydrogen bond N24-H···O19 2.21 Å	8.45
4	C1-N2-C3-C4 -147°; N2-C3-C4-N5 -49°; C3-C4-N5-C6 90°; C4-N5-C6-O7 7°; N5-C6-C8-C9 89°; hydrogen bond N2-H···O7 2.13 Å; hydrogen bond N24-H···N2 2.20 Å	9.53
5	C1-N2-C3-C4 -82°; N2-C3-C4-N5 69°; C3-C4-N5-C6 101°; C4-N5-C6-O7 -4°; N5-C6-C8-C9 -75°; N2 on C3 equatorial; C4 on C3 axial; O19 on C18 equatorial; C21 on C22 equatorial; C23 on C22 axial; hydrogen bond N16-H···O7 2.17 Å; hydrogen bond N24-H···O19 2.23 Å	18.38

### CN[C@@]1(CNc2nc[nH]n2)[C@@H]([C@H](O)OC)SS[C@@]1(CO)[N+](=O)[O-]

conformer	shape	ΔE (kJ/mol)
1	C1-N2-C3-C4 50°; N2-C3-C4-N5 55°; C3-C4-N5-C6 178°; C4-N5-C6-N7 -28°; C3-C11-C12-O13 -169°; hydrogen bond N2-H···O14 2.11 Å	0.00
2	C1-N2-C3-C4 170°; N2-C3-C4-N5 -47°; C3-C4-N5-C6 159°; C4-N5-C6-N7 -30°; C3-C11-C12-O13 48°; hydrogen bond N5-H···O22 2.12 Å; hydrogen bond O13-H···N2 1.84 Å	12.58
3	C1-N2-C3-C4 46°; N2-C3-C4-N5 59°; C3-C4-N5-C6 136°; C4-N5-C6-N7 -37°; C3-C11-C12-O13 -60°; hydrogen bond N2-H···O13 1.97 Å; hydrogen bond O20-H···O22 2.08 Å	13.83
4	C1-N2-C3-C4 170°; N2-C3-C4-N5 155°; C3-C4-N5-C6 141°; C4-N5-C6-N7 -31°; C3-C11-C12-O13 -68°; hydrogen bond N5-H···O13 2.25 Å	16.17
5	C1-N2-C3-C4 -62°; N2-C3-C4-N5 -36°; C3-C4-N5-C6 120°; C4-N5-C6-N7 16°; C3-C11-C12-O13 -36°; hydrogen bond N2-H···O13 2.16 Å; hydrogen bond N5-H···O20 1.94 Å; hydrogen bond O20-H···O22 1.96 Å	28.00

### CN[C@@]1(CNc2nc[nH]n2)[C@H]([C@@H](O)OC)SS[C@@]1(CO)[N+](=O)[O-]

conformer	shape	ΔE (kJ/mol)
1	C1-N2-C3-C4 -91°; N2-C3-C4-N5 48°; C3-C4-N5-C6 79°; C4-N5-C6-N7 -164°; C3-C11-C12-O13 39°; hydrogen bond N2-H···O22 2.21 Å; hydrogen bond O13-H···N10 1.79 Å; hydrogen bond O20-H···O13 1.85 Å	0.00
2	C1-N2-C3-C4 -150°; N2-C3-C4-N5 180°; C3-C4-N5-C6 -168°; C4-N5-C6-N7 -166°; C3-C11-C12-O13 58°; hydrogen bond O20-H···O23 2.15 Å	15.72
3	C1-N2-C3-C4 -56°; N2-C3-C4-N5 -154°; C3-C4-N5-C6 -126°; C4-N5-C6-N7 -159°; C3-C11-C12-O13 77°; hydrogen bond O13-H···N10 1.84 Å	17.51
4	C1-N2-C3-C4 -80°; N2-C3-C4-N5 -28°; C3-C4-N5-C6 92°; C4-N5-C6-N7 28°; C3-C11-C12-O13 123°; hydrogen bond N5-H···O20 2.06 Å; hydrogen bond O20-H···O23 2.02 Å	22.95
5	C1-N2-C3-C4 59°; N2-C3-C4-N5 47°; C3-C4-N5-C6 115°; C4-N5-C6-N7 164°; C3-C11-C12-O13 32°; hydrogen bond O13-H···N10 1.77 Å; hydrogen bond O20-H···O13 1.90 Å	26.94

### CN[C@@]1(CNc2nc[nH]n2)[C@H]([C@@H](O)OC)SS[C@]1(CO)[N+](=O)[O-]

conformer	shape	ΔE (kJ/mol)
1	C1-N2-C3-C4 42°; N2-C3-C4-N5 57°; C3-C4-N5-C6 -163°; C4-N5-C6-N7 169°; C3-C11-C12-O13 46°; hydrogen bond N2-H···O20 2.13 Å; hydrogen bond N5-H···O13 2.05 Å; hydrogen bond O13-H···N2 1.85 Å	0.00
2	C1-N2-C3-C4 -48°; N2-C3-C4-N5 -47°; C3-C4-N5-C6 146°; C4-N5-C6-N7 161°; C3-C11-C12-O13 -33°; hydrogen bond N5-H···O23 2.16 Å; hydrogen bond O20-H···N2 2.12 Å	5.22
3	C1-N2-C3-C4 -161°; N2-C3-C4-N5 47°; C3-C4-N5-C6 -165°; C4-N5-C6-N7 162°; C3-C11-C12-O13 -61°; hydrogen bond N2-H···O22 2.11 Å; hydrogen bond N5-H···N2 2.19 Å	11.89
4	C1-N2-C3-C4 -70°; N2-C3-C4-N5 -48°; C3-C4-N5-C6 -176°; C4-N5-C6-N7 19°; C3-C11-C12-O13 -175°; hydrogen bond N2-H···O20 2.04 Å	16.51
5	C1-N2-C3-C4 -45°; N2-C3-C4-N5 -51°; C3-C4-N5-C6 -178°; C4-N5-C6-N7 167°; C3-C11-C12-O13 -180°; hydrogen bond N5-H···O20 1.94 Å	16.61

### CN[C@@]1(CNc2nccc3cnnnc23)CCCN1

conformer	shape	ΔE (kJ/mol)
1	C1-N2-C3-C4 -66°; N2-C3-C4-N5 -50°; C3-C4-N5-C6 -167°; C4-N5-C6-N7 7°	0.00
2	C1-N2-C3-C4 -70°; N2-C3-C4-N5 -53°; C3-C4-N5-C6 -150°; C4-N5-C6-N7 2°	0.86
3	C1-N2-C3-C4 -69°; N2-C3-C4-N5 -54°; C3-C4-N5-C6 -156°; C4-N5-C6-N7 3°	1.14
4	C1-N2-C3-C4 -66°; N2-C3-C4-N5 -67°; C3-C4-N5-C6 100°; C4-N5-C6-N7 17°	3.28
5	C1-N2-C3-C4 170°; N2-C3-C4-N5 -72°; C3-C4-N5-C6 147°; C4-N5-C6-N7 -10°	4.48

### CN[C@@]1(CO)[C@@H](Br)SC1(O)O

conformer	shape	ΔE (kJ/mol)
1	C1-N2-C3-C4 -66°; N2-C3-C4-O5 -55°; C3-C4-O5-H18 41°; S8-C9-O10-H20 -113°; S8-C9-O11-H21 -94°; hydrogen bond O5-H···N2 2.18 Å; hydrogen bond O10-H···O5 1.86 Å	0.00
2	C1-N2-C3-C4 -60°; N2-C3-C4-O5 -50°; C3-C4-O5-H18 -71°; S8-C9-O10-H20 100°; S8-C9-O11-H21 117°; hydrogen bond O5-H···O11 2.13 Å; hydrogen bond O10-H···N2 2.01 Å	6.59
3	C1-N2-C3-C4 37°; N2-C3-C4-O5 60°; C3-C4-O5-H18 173°; S8-C9-O10-H20 102°; S8-C9-O11-H21 116°; hydrogen bond O10-H···N2 1.92 Å	9.00
4	C1-N2-C3-C4 65°; N2-C3-C4-O5 55°; C3-C4-O5-H18 -36°; S8-C9-O10-H20 175°; S8-C9-O11-H21 74°; hydrogen bond O5-H···N2 2.20 Å	16.98